Calculated reaction enthalpies from bond strengths (gas phase, 298.15 K, bond dissociation enthalpies in kJ/mol, ±1.9 kJ/mol)

CC(C)(N)CCO + S -> CC(C)(N)CS + CO; broken C-C in CC(C)(N)CCO 372.1, S-H in S 380.5; formed C-S in CC(C)(N)CS 316.7, C-H in CO 401.6; ΔH 752.6 - 718.3 = 34.3 kJ/mol

CC(C)(N)CS + CCl -> CC(C)(C)CS + NCl; broken C-N in CC(C)(N)CS 355.1, C-Cl in CCl 349.7; formed C-C in CC(C)(C)CS 358.5, N-Cl in NCl 256.4; ΔH 704.8 - 614.9 = 89.9 kJ/mol

CC(C)(N)CS(C)(=O)=O + ClCl -> CC(C)(N)C(Cl)S(C)(=O)=O + Cl; broken C-H in CC(C)(N)CS(C)(=O)=O 418.6, Cl-Cl in ClCl 242.0; formed C-Cl in CC(C)(N)C(Cl)S(C)(=O)=O 335.3, H-Cl in Cl 431.1; ΔH 660.6 - 766.4 = -105.8 kJ/mol

CC(C)(N)C[N+](=O)[O-] + ClCl -> CC(C)(Cl)C[N+](=O)[O-] + NCl; broken C-N in CC(C)(N)C[N+](=O)[O-] 355.7, Cl-Cl in ClCl 242.0; formed C-Cl in CC(C)(Cl)C[N+](=O)[O-] 340.9, N-Cl in NCl 256.4; ΔH 597.7 - 597.3 = 0.4 kJ/mol

CC(C)(O)CBr + S -> CC(C)(O)S + CBr; broken C-C in CC(C)(O)CBr 364.9, S-H in S 380.5; formed C-S in CC(C)(O)S 301.3, C-H in CBr 420.9; ΔH 745.4 - 722.2 = 23.2 kJ/mol

CC(C)(O)CCl + CCl -> C + CC(C)(O)C(Cl)Cl; broken H-C in CC(C)(O)CCl 416.9, C-Cl in CCl 349.7; formed H-C in C 438.0, C-Cl in CC(C)(O)C(Cl)Cl 339.2; ΔH 766.6 - 777.2 = -10.6 kJ/mol